# Conformers (computed, isolated molecules, atoms numbered as in the SMILES, hydrogens last, ±0.1 kcal/mol)

## O/N=C\[C@]12CCCC[C@@H]1NCNC2

conformer	shape	energy above the lowest (kcal/mol)
1	H14-O1-N2-C3 -179°; N2-C3-C4-C5 -56°; C3 on C4 axial; C13 on C4 equatorial; N10 on C9 equatorial; C3 on C4 axial; C5 on C4 equatorial; C8 on C9 equatorial	0.00
2	H14-O1-N2-C3 13°; N2-C3-C4-C5 144°; C3 on C4 axial; C13 on C4 equatorial; N10 on C9 equatorial; C3 on C4 axial; C5 on C4 equatorial; C8 on C9 equatorial; hydrogen bond O1-H···N10 1.73 Å	1.61
3	H14-O1-N2-C3 -180°; N2-C3-C4-C5 -61°	2.76
4	H14-O1-N2-C3 -179°; N2-C3-C4-C5 -60°	3.75
5	H14-O1-N2-C3 -179°; N2-C3-C4-C5 -60°	5.15

## C[SiH2][S@](C)=O

conformer	shape	energy above the lowest (kcal/mol)
1	C1-Si2-S3-C4 169°	0.00
2	C1-Si2-S3-C4 66°	0.19

## C=C[C@H](S/C=C/Br)c1ccc(C#N)cc1

conformer	shape	energy above the lowest (kcal/mol)
1	C1-C2-C3-S4 -112°; C2-C3-S4-C5 61°; C3-S4-C5-C6 135°; C2-C3-C8-C9 -118°	0.00
2	C1-C2-C3-S4 -111°; C2-C3-S4-C5 -174°; C3-S4-C5-C6 -130°; C2-C3-C8-C9 -118°	0.42
3	C1-C2-C3-S4 132°; C2-C3-S4-C5 -56°; C3-S4-C5-C6 -132°; C2-C3-C8-C9 -121°	0.74
4	C1-C2-C3-S4 10°; C2-C3-S4-C5 68°; C3-S4-C5-C6 134°; C2-C3-C8-C9 -138°	1.00

## C=C[C@H](S/C=C\Br)c1ccc(C#N)cc1

conformer	shape	energy above the lowest (kcal/mol)
1	C1-C2-C3-S4 -117°; C2-C3-S4-C5 60°; C3-S4-C5-C6 174°; C2-C3-C8-C9 -116°	0.00
2	C1-C2-C3-S4 -111°; C2-C3-S4-C5 -175°; C3-S4-C5-C6 176°; C2-C3-C8-C9 -112°	0.46
3	C1-C2-C3-S4 1°; C2-C3-S4-C5 -72°; C3-S4-C5-C6 173°; C2-C3-C8-C9 -158°	0.69
4	C1-C2-C3-S4 -117°; C2-C3-S4-C5 -74°; C3-S4-C5-C6 171°; C2-C3-C8-C9 177°	1.14